Geometry (calculated, gas phase, Å, at the energy minimum)

18
C6H4F6O2
C -0.902 1.691 -0.403
O 1.565 0.632 0.340
C -2.304 2.071 -0.800
O -1.567 -0.630 -0.330
H 0.206 -2.050 1.153
C -0.711 0.208 -0.201
F 2.388 -3.398 0.956
H -0.639 2.217 0.514
C 0.711 -0.207 0.203
H 0.650 -2.210 -0.526
F 3.204 -1.718 -0.114
F 2.655 -1.514 1.963
H -0.210 2.042 -1.168
F -2.390 3.398 -0.956
F -2.665 1.511 -1.955
C 0.904 -1.691 0.397
C 2.304 -2.071 0.804
F -3.198 1.721 0.125
SMILES: O=C(CC(F)(F)F)C(=O)CC(F)(F)F

18
C6H6F4O2
O 0.519 -0.732 -1.470
O -0.521 0.730 1.470
F 3.471 -0.518 -0.617
H -2.533 2.262 0.809
C 2.776 -1.532 -0.039
C -2.775 1.534 0.039
F -3.470 0.523 0.622
C -1.576 0.968 -0.673
H 2.536 -2.258 -0.812
H 1.115 -1.747 1.286
C 1.576 -0.970 0.673
H -1.114 1.743 -1.287
H -1.890 0.177 -1.353
H 1.886 -0.178 1.353
C 0.543 -0.456 -0.294
C -0.545 0.453 0.294
F -3.598 2.119 -0.867
F 3.599 -2.119 0.866
SMILES: O=C(CC(F)F)C(=O)CC(F)F

25
C9H12F2O2
O 2.217 0.426 -0.395
H 0.477 2.222 -0.826
H -3.085 1.849 -0.372
C 1.902 -2.442 0.377
C -0.730 0.950 1.448
H -0.345 1.238 -2.069
C 1.152 0.232 -0.942
F 0.641 -2.473 0.900
H -2.251 2.321 2.417
H 1.447 -3.200 -1.559
H -2.867 0.750 1.872
H 2.816 -2.064 -1.498
H -1.764 2.957 0.053
C -1.051 0.900 -0.063
C -2.157 1.949 0.185
F 2.483 -3.632 0.662
C 1.815 -2.276 -1.122
H 2.454 -1.656 0.883
O -0.024 -1.320 -2.315
C 0.056 1.244 -1.055
H -0.472 0.018 1.946
C 0.881 -1.161 -1.531
H -1.499 -0.060 -0.321
H 0.044 1.692 1.651
C -2.141 1.536 1.673
SMILES: O=C(CC(F)F)C(=O)CC1CCC1

29
C11H16O2
H 0.683 0.811 1.988
H 3.349 -1.296 -1.378
H -0.140 -0.957 -2.781
C 0.592 -0.357 -3.300
H -0.976 -0.715 3.184
H 1.713 -2.003 -1.434
C -1.436 0.684 1.574
C -2.786 0.513 3.238
O -0.297 -1.139 -0.218
H -2.218 -1.375 2.100
C 2.285 -1.076 -1.447
H -2.864 0.463 4.321
C 1.906 -0.231 -0.262
H 2.102 -0.661 -4.907
H 0.185 1.782 0.641
H 0.209 0.539 -3.762
C 0.433 -0.260 0.185
O 2.684 0.486 0.328
C 0.001 0.823 1.134
H -3.784 0.455 2.807
C 1.722 -1.073 -3.985
C 1.978 -0.313 -2.717
H -2.094 0.661 0.705
C -1.817 -0.463 2.535
C -1.978 1.678 2.625
H 1.739 -2.151 -3.925
H -1.182 1.998 3.298
H -2.518 2.553 2.270
H 2.513 0.622 -2.817
SMILES: O=C(CC1CCC1)C(=O)CC1CC1

24
C8H11NO4
N -2.051 -0.904 -2.179
C -0.824 1.238 -0.451
C -2.902 0.090 -1.464
C 0.788 -0.016 0.925
H 3.731 -0.988 0.892
C 0.104 1.332 0.716
H 0.044 -0.786 1.141
H 2.256 0.316 -0.652
C -2.182 0.565 -0.216
C 2.652 -1.074 0.993
H -3.101 0.897 -2.161
H -0.462 1.602 1.608
O -0.592 1.641 -1.569
C 1.772 -0.523 -0.151
O -2.282 -1.106 -3.354
O -1.198 -1.471 -1.506
H -3.818 -0.423 -1.187
H 2.396 -2.107 1.224
H 1.702 -0.429 2.958
C 1.939 -0.094 1.951
O -2.683 0.500 0.878
H 1.395 -1.217 -0.898
H 2.469 0.857 2.004
H 0.846 2.100 0.499
SMILES: O=C(CC1CCC1)C(=O)C[N+](=O)[O-]

20
C7H7F3O3
C 0.483 -2.046 -0.012
C 0.099 -1.252 -2.445
O 1.123 0.230 1.602
H 1.299 -2.062 0.708
C -0.271 2.709 1.599
H -1.803 1.280 1.230
H -0.874 1.732 -0.186
C -0.797 1.499 0.876
H 0.410 -1.366 -3.474
C -0.518 -0.999 0.398
C 1.008 -1.651 -1.375
O -1.712 -1.096 0.231
F 0.924 3.088 1.148
F -1.107 3.744 1.425
H -0.003 -3.018 -0.051
C 0.065 0.271 1.028
O 0.834 -0.263 -1.706
H 1.978 -2.046 -1.650
F -0.170 2.502 2.913
H -0.968 -1.255 -2.258
SMILES: O=C(C[C@H]1CO1)C(=O)CC(F)(F)F